Calculated positions (Å), a relaxed molecule. Atoms in the order of the SMILES, hydrogens last

atom,x (Å),y (Å),z (Å)
O1,-0.05,0.85,-2.44
C2,-0.01,-0.27,-2.00
C3,-0.09,-0.58,-0.53
C4,1.31,-0.73,0.14
O5,2.22,-1.49,0.04
N6,1.09,0.41,0.87
C7,-0.23,0.65,0.39
N8,-1.31,0.46,1.42
O9,-2.45,0.45,0.99
O10,-0.98,0.36,2.59
H11,0.12,-1.15,-2.66
H12,-0.77,-1.40,-0.32
H13,1.61,0.85,1.61
H14,-0.43,1.60,-0.10

Bonds of each atom but hydrogen, with their lengths:
O1: C2 1.20
C2: O1 1.20, C3 1.50, H11 1.11
C3: C2 1.50, C4 1.56, C7 1.54, H12 1.09
C4: C3 1.56, O5 1.19, N6 1.37
O5: C4 1.19
N6: C4 1.37, C7 1.42, H13 1.01
C7: C3 1.54, N6 1.42, N8 1.50, H14 1.09
N8: C7 1.50, O9 1.22, O10 1.22
O9: N8 1.22
O10: N8 1.22

Double bonds: O1=C2, C4=O5, N8=O9

SMILES: O=C[C@H]1C(=O)N[C@@H]1[N+](=O)[O-]